**Bonds broken and formed (computed, isolated molecules, 298.15 K, bond dissociation enthalpies in kcal/mol, ±0.5 kcal/mol)**

CCCNC(=O)C(N)S + OO -> CC(O)CNC(=O)C(N)S + O; broken C-H in CCCNC(=O)C(N)S 99.3, O-O in OO 50.1; formed C-O in CC(O)CNC(=O)C(N)S 95.9, H-O in O 118.6; ΔH 149.4 - 214.5 = -65.1 kcal/mol